Reaction thermochemistry, calculated (isolated molecules, 298.15 K, ±0.5 kcal/mol):

reaction	heat of reaction (kcal/mol)	Gibbs energy of reaction (kcal/mol)
C=NCSC + hydrogen, [H][H] -> CNCSC	-25.3	-16.7
C=NCSC + chlorine, ClCl -> C=NCSCCl + hydrogen chloride, Cl	-27.9	-27.2
CS(=O)CP + chlorine, ClCl -> CS(=O)C(P)Cl + hydrogen chloride, Cl	-25.9	-25.4
CS(=O)CP + chlorine, ClCl -> O=S(CP)CCl + hydrogen chloride, Cl	-25.3	-24.6
O=CCC1CCC1 + methanol, CO -> COC(O)CC1CCC1	-11.8	0.8
O=CCC1CCC1 + hydrogen, [H][H] -> CCCCCC=O	-34.0	-26.9
C#Cc1cc(SC)on1 + nitric acid, O[N+](=O)[O-] -> C#Cc1noc(SC)c1[N+](=O)[O-] + water, O	-24.5	-22.7
C#Cc1cc(SC)on1 + chlorine, ClCl -> C#Cc1noc(SC)c1Cl + hydrogen chloride, Cl	-24.6	-24.2